**Acidities, calculated (isolated molecules, 298.15 K, ±3 kJ/mol)**

C=C(COC=CCN)Oc1ccccc1:

| ion formed | atom | deprotonation enthalpy (kJ/mol) |
| --- | --- | --- |
| C=C(COC=CC[NH-])Oc1ccccc1 | N | 1642 |

CCCNC(=O)c1cccc(C(C)(C)C)c1:

| ion formed | atom | deprotonation enthalpy (kJ/mol) |
| --- | --- | --- |
| CCC[N-]C(=O)c1cccc(C(C)(C)C)c1 | N | 1474 |

C=CC(CC(C=C)S(C)(=O)=O)[Si](C)(C)C:

| ion formed | atom | deprotonation enthalpy (kJ/mol) |
| --- | --- | --- |
| C=C[C-](CC(C=C)[Si](C)(C)C)S(C)(=O)=O | C | 1464 |
| C=CC(CC(C=C)S([CH2-])(=O)=O)[Si](C)(C)C | C | 1526 |